**Calculated bond dissociation enthalpy by substituent (isolated molecules, 298.15 K, machine-learned potential, ±0.02 eV)**

substituent        molecule               product                        bond dissociation enthalpy (eV)
trifluoromethoxy   O=NC(CCl)COC(F)(F)F    O=N[C](CCl)COC(F)(F)F + [H]    3.012
H                  CC(CCl)N=O             C[C](CCl)N=O + [H]             2.944
4-methylphenyl     Cc1ccc(CC(CCl)N=O)cc1  Cc1ccc(C[C](CCl)N=O)cc1 + [H]  2.942
ethynyl            C#CCC(CCl)N=O          C#CC[C](CCl)N=O + [H]          3.008
dimethylphosphino  CP(C)CC(CCl)N=O        CP(C)C[C](CCl)N=O + [H]        2.932
silyl              O=NC(C[SiH3])CCl       O=N[C](C[SiH3])CCl + [H]       2.904

substituent     molecule                        product                                 bond dissociation enthalpy (eV)
vinyl           C=Cc1cccc2cc(SC)[nH]c12         C=Cc1cccc2[c]c(SC)[nH]c12 + [H]         5.214
aminomethyl     CSc1cc2cccc(CN)c2[nH]1          CSc1[c]c2cccc(CN)c2[nH]1 + [H]          5.206
benzyl          CSc1cc2cccc(Cc3ccccc3)c2[nH]1   CSc1[c]c2cccc(Cc3ccccc3)c2[nH]1 + [H]   5.212
methylsulfonyl  CSc1cc2cccc(S(C)(=O)=O)c2[nH]1  CSc1[c]c2cccc(S(C)(=O)=O)c2[nH]1 + [H]  5.214
bromo           CSc1cc2cccc(Br)c2[nH]1          CSc1[c]c2cccc(Br)c2[nH]1 + [H]          5.207
chloro          CSc1cc2cccc(Cl)c2[nH]1          CSc1[c]c2cccc(Cl)c2[nH]1 + [H]          5.209
formyl          CSc1cc2cccc(C=O)c2[nH]1         CSc1[c]c2cccc(C=O)c2[nH]1 + [H]         5.213
cyano           CSc1cc2cccc(C#N)c2[nH]1         CSc1[c]c2cccc(C#N)c2[nH]1 + [H]         5.220

substituent      molecule               product                       bond dissociation enthalpy (eV)
methoxy          COC(C)(C)CF            CO[C](C)CF + [CH3]            3.675
methyl           CC(C)(C)CF             [CH3] + C[C](C)CF             3.818
methoxycarbonyl  COC(=O)C(C)(C)CF       COC(=O)[C](C)CF + [CH3]       3.569
trifluoromethyl  CC(C)(CF)C(F)(F)F      [CH3] + C[C](CF)C(F)(F)F      3.935
bromo            CC(C)(Br)CF            [CH3] + C[C](Br)CF            3.895
fluoro           CC(C)(F)CF             [CH3] + C[C](F)CF             4.023
nitro            CC(C)(CF)[N+](=O)[O-]  [CH3] + C[C](CF)[N+](=O)[O-]  3.738
ethynyl          C#CC(C)(C)CF           C#C[C](C)CF + [CH3]           3.400